Computed reaction enthalpies from bond strengths (isolated molecules, 298.15 K, bond dissociation enthalpies in kcal/mol, ±0.5 kcal/mol)

CC#CCN(C)C(C)=O + [H][H] → C + CC#CCNC(C)=O; broken C-N in CC#CCN(C)C(C)=O 89.9, H-H in [H][H] 104.1; formed C-H in C 104.7, N-H in CC#CCNC(C)=O 108.3; ΔH 194.0 - 213.0 = -19.0 kcal/mol

CC(=O)N(C)CC(F)F + N → CN + CC(=O)NCC(F)F; broken C-N in CC(=O)N(C)CC(F)F 90.3, N-H in N 107.2; formed C-N in CN 84.2, N-H in CC(=O)NCC(F)F 109.0; ΔH 197.5 - 193.2 = 4.3 kcal/mol

CC(=O)N(C)CCCl + Br → ClCBr + CC(=O)N(C)C; broken C-C in CC(=O)N(C)CCCl 81.0, Br-H in Br 87.2; formed C-Br in ClCBr 64.6, C-H in CC(=O)N(C)C 91.7; ΔH 168.2 - 156.3 = 11.9 kcal/mol

CC(=O)N(C)CCl + C → CC + CN(C=O)CCl; broken C-C in CC(=O)N(C)CCl 87.7, C-H in C 104.7; formed C-C in CC 90.0, C-H in CN(C=O)CCl 94.9; ΔH 192.4 - 184.9 = 7.5 kcal/mol

CC(=O)N(C)CN + C → CCC(=O)N(C)CN + [H][H]; broken C-H in CC(=O)N(C)CN 99.0, C-H in C 104.7; formed C-C in CCC(=O)N(C)CN 86.7, H-H in [H][H] 104.1; ΔH 203.7 - 190.8 = 12.9 kcal/mol

CC(=O)N(C)C[N+](=O)[O-] + F → CC(=O)N(C)CF + O=[NH+][O-]; broken C-N in CC(=O)N(C)C[N+](=O)[O-] 54.5, F-H in F 136.3; formed C-F in CC(=O)N(C)CF 108.5, N-H in O=[NH+][O-] 70.4; ΔH 190.8 - 178.9 = 11.9 kcal/mol

CCC(=O)N(C)CC#N + F → CN(CC#N)C(=O)CF + C; broken C-C in CCC(=O)N(C)CC#N 87.2, F-H in F 136.3; formed C-F in CN(CC#N)C(=O)CF 105.3, C-H in C 104.7; ΔH 223.5 - 210.0 = 13.5 kcal/mol